## Conformers, calculated (isolated molecules, atoms numbered as in the SMILES, hydrogens last, ±0.1 kcal/mol)

### CC(=O)Nc1n[nH]c(C#CF)n1

conformer	shape	energy above the lowest (kcal/mol)
1	C1-C2-N4-C5 -1°; C2-N4-C5-N6 0°	0.00
2	C1-C2-N4-C5 0°; C2-N4-C5-N6 -180°	0.30
3	C1-C2-N4-C5 -178°; C2-N4-C5-N6 0°	2.57
4	C1-C2-N4-C5 174°; C2-N4-C5-N6 -141°	3.98

### CC(=O)Nc1n[nH]c(NC(=O)c2cc3cc(C)cnc3[nH]2)n1

conformer	shape	energy above the lowest (kcal/mol)
1	C1-C2-N4-C5 177°; C2-N4-C5-N6 1°; N7-C8-N9-C10 1°; C8-N9-C10-O11 0°; N9-C10-C12-C13 2°; hydrogen bond N7-H···O11 2.13 Å	0.00
2	C1-C2-N4-C5 -176°; C2-N4-C5-N6 164°; N7-C8-N9-C10 0°; C8-N9-C10-O11 1°; N9-C10-C12-C13 1°; hydrogen bond N7-H···O11 2.12 Å	0.00
3	C1-C2-N4-C5 175°; C2-N4-C5-N6 -156°; N7-C8-N9-C10 1°; C8-N9-C10-O11 -2°; N9-C10-C12-C13 -1°; hydrogen bond N7-H···O11 2.12 Å	0.01
4	C1-C2-N4-C5 0°; C2-N4-C5-N6 1°; N7-C8-N9-C10 -3°; C8-N9-C10-O11 0°; N9-C10-C12-C13 158°; hydrogen bond N7-H···O11 2.11 Å	0.47
5	C1-C2-N4-C5 -2°; C2-N4-C5-N6 -175°; N7-C8-N9-C10 -2°; C8-N9-C10-O11 -1°; N9-C10-C12-C13 159°; hydrogen bond N7-H···O11 2.11 Å	1.20

### CC(=O)Nc1n[nH]c2ccnc(O)c12

conformer	shape	energy above the lowest (kcal/mol)
1	C1-C2-N4-C5 0°; C2-N4-C5-N6 0°; N11-C12-O13-H22 0°	0.00
2	C1-C2-N4-C5 168°; C2-N4-C5-N6 -145°; N11-C12-O13-H22 160°; hydrogen bond O13-H···O3 1.64 Å	0.56
3	C1-C2-N4-C5 -178°; C2-N4-C5-N6 -2°; N11-C12-O13-H22 0°	2.76
4	C1-C2-N4-C5 174°; C2-N4-C5-N6 -122°; N11-C12-O13-H22 2°	2.85
5	C1-C2-N4-C5 -5°; C2-N4-C5-N6 -114°; N11-C12-O13-H22 -1°	2.90

### CC(=O)Nc1n[nH]nc1[Si](C)(C)C

conformer	shape	energy above the lowest (kcal/mol)
1	C1-C2-N4-C5 175°; C2-N4-C5-N6 -140°; N8-C9-Si10-C11 -27°	0.00
2	C1-C2-N4-C5 170°; C2-N4-C5-N6 -136°; N8-C9-Si10-C11 -29°	0.12
3	C1-C2-N4-C5 1°; C2-N4-C5-N6 34°; N8-C9-Si10-C11 137°	2.30
4	C1-C2-N4-C5 0°; C2-N4-C5-N6 0°; N8-C9-Si10-C11 1°	2.38
5	C1-C2-N4-C5 0°; C2-N4-C5-N6 100°; N8-C9-Si10-C11 -67°	2.93